**Reaction thermochemistry, calculated (isolated molecules, 298.15 K, ±2 kJ/mol)**

reaction: heat of reaction (kJ/mol); Gibbs energy of reaction (kJ/mol)
ClC1CCC1C1CC1 = C1=CC(C2CC2)C1 + hydrogen chloride, Cl: 90; 45
chloromethylcyclobutane, ClCC1CCC1 + methane, C = methylcyclobutane, CC1CCC1 + chloromethane, CCl: 21; 16
difluoromethylcyclobutane, FC(F)C1CCC1 + hydrogen, [H][H] = CCC(C)C(F)F: -148; -118
fluorocyclobutane, FC1CCC1 + hydrogen, [H][H] = CCCCF: -132; -103
FCC1CCC1C1CC1 + chlorine, ClCl = FCC1(Cl)CCC1C1CC1 + hydrogen chloride, Cl: -136; -131
FCC1CCC1CCl + hydrogen, [H][H] = CCC(CCl)CCF: -133; -102